Enthalpies of homolysis, calculated (isolated molecules, 298.15 K, some bonds left out, ±0.02 eV)

NC1CCC=CC1C1CO1

bond	radicals formed	enthalpy of homolysis (eV)
C-N	amino radical, [NH2] + [CH]1CCC=CC1C1CO1	3.795
C-C	NC1[CH]C=CCC1 + [CH]1CO1	3.543
N-H	[NH]C1CCC=CC1C1CO1 + hydrogen atom, [H]	4.422
C-H	N[C]1CCC=CC1C1CO1 + hydrogen atom, [H]	3.932
C-H	NC1[CH]CC=CC1C1CO1 + hydrogen atom, [H]	4.333
C-H	NC1C[CH]C=CC1C1CO1 + hydrogen atom, [H]	3.656
C-H	NC1CC[C]=CC1C1CO1 + hydrogen atom, [H]	4.750
C-H	NC1CCC=[C]C1C1CO1 + hydrogen atom, [H]	4.761
C-H	NC1CCC=C[C]1C1CO1 + hydrogen atom, [H]	3.623
C-H	NC1CCC=CC1[C]1CO1 + hydrogen atom, [H]	4.481
C-H	NC1CCC=CC1C1[CH]O1 + hydrogen atom, [H]	4.531

NCc1cc2ccc(O)cc2o1

bond	radicals formed	enthalpy of homolysis (eV)
C-N	amino radical, [NH2] + [CH2]c1cc2ccc(O)cc2o1	3.010
C-C	[CH2]N + Oc1ccc2c[c]oc2c1	4.565
C-O	NCc1cc2cc[c]cc2o1 + hydroxyl radical, [OH]	4.810
N-H	[NH]Cc1cc2ccc(O)cc2o1 + hydrogen atom, [H]	4.381
C-H	N[CH]c1cc2ccc(O)cc2o1 + hydrogen atom, [H]	3.456
C-H	NCc1[c]c2ccc(O)cc2o1 + hydrogen atom, [H]	5.203
C-H	NCc1cc2[c]cc(O)cc2o1 + hydrogen atom, [H]	4.919
C-H	NCc1cc2c[c]c(O)cc2o1 + hydrogen atom, [H]	4.931
O-H	NCc1cc2ccc([O])cc2o1 + hydrogen atom, [H]	3.616
C-H	NCc1cc2ccc(O)[c]c2o1 + hydrogen atom, [H]	5.023

CN(C)C=C(B(O)O)C1CC1

bond	radicals formed	enthalpy of homolysis (eV)
C-N	methyl radical, [CH3] + C[N]C=C(B(O)O)C1CC1	2.546
C-N	C[N]C + [CH]=C(B(O)O)C1CC1	4.148
C-B	CN(C)C=[C]C1CC1 + O[B]O	4.967
B-O	CN(C)C=C([B]O)C1CC1 + hydroxyl radical, [OH]	6.479
C-C	CN(C)C=[C]B(O)O + [CH]1CC1	4.543
C-H	[CH2]N(C)C=C(B(O)O)C1CC1 + hydrogen atom, [H]	3.990
C-H	CN(C)[C]=C(B(O)O)C1CC1 + hydrogen atom, [H]	4.467
O-H	CN(C)C=C(B([O])O)C1CC1 + hydrogen atom, [H]	4.766
C-H	CN(C)C=C(B(O)O)[C]1CC1 + hydrogen atom, [H]	4.111
C-H	CN(C)C=C(B(O)O)C1[CH]C1 + hydrogen atom, [H]	4.768

(4-nitrophenyl)benzene, O=[N+]([O-])c1ccc(-c2ccccc2)cc1

bond	radicals formed	enthalpy of homolysis (eV)
C-C	O=[N+]([O-])c1cc[c]cc1 + phenyl radical, [c]1ccccc1	5.152
C-H	O=[N+]([O-])c1[c]cc(-c2ccccc2)cc1 + hydrogen atom, [H]	5.006
C-H	O=[N+]([O-])c1c[c]c(-c2ccccc2)cc1 + hydrogen atom, [H]	4.911
C-H	O=[N+]([O-])c1ccc(-c2[c]cccc2)cc1 + hydrogen atom, [H]	4.883
C-H	O=[N+]([O-])c1ccc(-c2c[c]ccc2)cc1 + hydrogen atom, [H]	4.895
C-H	O=[N+]([O-])c1ccc(-c2cc[c]cc2)cc1 + hydrogen atom, [H]	4.907
C-N	O=[N+][O-] + [c]1ccc(-c2ccccc2)cc1	3.215

COC(=O)CC(=O)c1cccc(C(N)=O)c1

bond	radicals formed	enthalpy of homolysis (eV)
C-O	methyl radical, [CH3] + NC(=O)c1cccc(C(=O)CC([O])=O)c1	3.888
C-O	methoxy radical, C[O] + NC(=O)c1cccc(C(=O)C[C]=O)c1	4.418
C-C	CO[C]=O + [CH2]C(=O)c1cccc(C(N)=O)c1	3.793
C-C	[CH2]C(=O)OC + NC(=O)c1cccc([C]=O)c1	3.486
C-C	COC(=O)C[C]=O + NC(=O)c1c[c]ccc1	4.357
C-C	COC(=O)CC(=O)c1c[c]ccc1 + N[C]=O	4.419
C-N	COC(=O)CC(=O)c1cccc([C]=O)c1 + amino radical, [NH2]	4.345
C-H	[CH2]OC(=O)CC(=O)c1cccc(C(N)=O)c1 + hydrogen atom, [H]	4.335
C-H	COC(=O)[CH]C(=O)c1cccc(C(N)=O)c1 + hydrogen atom, [H]	4.191
C-H	COC(=O)CC(=O)c1[c]ccc(C(N)=O)c1 + hydrogen atom, [H]	4.925
C-H	COC(=O)CC(=O)c1c[c]cc(C(N)=O)c1 + hydrogen atom, [H]	4.900
C-H	COC(=O)CC(=O)c1cc[c]c(C(N)=O)c1 + hydrogen atom, [H]	4.878
N-H	COC(=O)CC(=O)c1cccc(C([NH])=O)c1 + hydrogen atom, [H]	4.875
C-H	COC(=O)CC(=O)c1[c]c(C(N)=O)ccc1 + hydrogen atom, [H]	4.730

C=CCC=CC(OC=C)S(C)(=O)=O

bond	radicals formed	enthalpy of homolysis (eV)
C-C	vinyl radical, [CH]=C + [CH2]C=CC(OC=C)S(C)(=O)=O	3.721
C-C	allyl radical, [CH2]C=C + [CH]=CC(OC=C)S(C)(=O)=O	3.824
C-C	[CH]=CCC=C + C=CO[CH]S(C)(=O)=O	4.374
C-O	C=CCC=C[CH]S(C)(=O)=O + C=C[O]	2.206
C-S	C=CCC=C[CH]OC=C + C[S](=O)=O	2.327
C-S	C=CCC=CC(OC=C)[S](=O)=O + methyl radical, [CH3]	3.033
C-H	[CH]=CCC=CC(OC=C)S(C)(=O)=O + hydrogen atom, [H]	4.833
C-H	C=[C]CC=CC(OC=C)S(C)(=O)=O + hydrogen atom, [H]	4.690
C-H	C=C[CH]C=CC(OC=C)S(C)(=O)=O + hydrogen atom, [H]	3.353
C-H	C=CC[C]=CC(OC=C)S(C)(=O)=O + hydrogen atom, [H]	4.756
C-H	C=CCC=[C]C(OC=C)S(C)(=O)=O + hydrogen atom, [H]	4.845
C-H	C=CCC=C[C](OC=C)S(C)(=O)=O + hydrogen atom, [H]	3.700
C-H	C=[C]OC(C=CCC=C)S(C)(=O)=O + hydrogen atom, [H]	4.804
C-H	[CH]=COC(C=CCC=C)S(C)(=O)=O + hydrogen atom, [H]	4.957
C-H	[CH2]S(=O)(=O)C(C=CCC=C)OC=C + hydrogen atom, [H]	4.565

CC(=O)OC(C)CO

bond	radicals formed	enthalpy of homolysis (eV)
C-C	methyl radical, [CH3] + CC(CO)O[C]=O	4.069
C-O	acetyl radical, C[C]=O + CC([O])CO	4.335
C-O	CC([O])=O + C[CH]CO	3.953
C-C	CC(=O)O[CH]CO + methyl radical, [CH3]	3.952
C-C	C[CH]OC(C)=O + [CH2]O	3.762
C-O	[CH2]C(C)OC(C)=O + hydroxyl radical, [OH]	4.156
C-H	[CH2]C(=O)OC(C)CO + hydrogen atom, [H]	4.271
C-H	C[C](CO)OC(C)=O + hydrogen atom, [H]	4.261
C-H	[CH2]C(CO)OC(C)=O + hydrogen atom, [H]	4.474
C-H	CC(=O)OC(C)[CH]O + hydrogen atom, [H]	3.977
O-H	CC(=O)OC(C)C[O] + hydrogen atom, [H]	4.617

C=Cc1ccc(C(F)(F)F)[nH]1

bond	radicals formed	enthalpy of homolysis (eV)
C-C	vinyl radical, [CH]=C + FC(F)(F)c1cc[c][nH]1	5.415
C-C	C=Cc1cc[c][nH]1 + F[C](F)F	5.060
C-F	C=Cc1ccc([C](F)F)[nH]1 + fluorine atom, [F]	5.096
C-H	[CH]=Cc1ccc(C(F)(F)F)[nH]1 + hydrogen atom, [H]	4.811
C-H	C=[C]c1ccc(C(F)(F)F)[nH]1 + hydrogen atom, [H]	4.529
C-H	C=Cc1[c]cc(C(F)(F)F)[nH]1 + hydrogen atom, [H]	5.204
C-H	C=Cc1c[c]c(C(F)(F)F)[nH]1 + hydrogen atom, [H]	5.223
N-H	C=CC1=CC=C(C(F)(F)F)[N]1 + hydrogen atom, [H]	3.888